## Reaction energies, calculated (gas phase, 298.15 K, machine-learned potential, ±3 kJ/mol)

| reaction | type | ΔH (kJ/mol) |
| --- | --- | --- |
| CCc1nc(C(N)=O)nc(C#N)c1[N+](=O)[O-] + water (O) -> CCc1cc(C#N)nc(C(N)=O)n1 + nitric acid (O[N+](=O)[O-]) | reverse of the nitration of the aromatic ring with nitric acid | 78.4 |
| CCc1cc(C#N)nc(C)n1 + formamide (NC=O) -> CCc1cc(C#N)nc(C(N)=O)n1 + methane (C) | reverse of the exchange of groups with methane | -16.0 |
| N#Cc1cc(CCCl)nc(C(N)=O)n1 + hydrogen chloride (Cl) -> CCc1cc(C#N)nc(C(N)=O)n1 + chlorine (ClCl) | reverse of the chlorination of a saturated carbon | 119.1 |
| CCc1cc(C(N)=O)nc(C(N)=O)n1 -> CCc1cc(C#N)nc(C(N)=O)n1 + water (O) | reverse of the addition of water to the C≡N bond | 112.2 |
| CC(Cl)c1cc(C#N)nc(C(N)=O)n1 + hydrogen chloride (Cl) -> CCc1cc(C#N)nc(C(N)=O)n1 + chlorine (ClCl) | reverse of the chlorination of a saturated carbon | 119.9 |
| CCc1nc(C(N)=O)nc(C#N)c1Cl + hydrogen chloride (Cl) -> CCc1cc(C#N)nc(C(N)=O)n1 + chlorine (ClCl) | reverse of the chlorination of the aromatic ring | 110.0 |
| CCc1cc(C#N)nc(C(=O)O)n1 + ammonia (N) -> CCc1cc(C#N)nc(C(N)=O)n1 + water (O) | reverse of the hydrolysis of the C(=O)-N bond | -20.0 |
| ethane (CC) + CCc1cc(C(C)C)nc(NC(C)=O)n1 -> CCc1cc(C(C)(C)C)nc(NC(C)=O)n1 + methane (C) | reverse of the exchange of groups with methane | -18.5 |
| CCc1nc(NC(C)=O)nc(C(C)(C)C)c1[N+](=O)[O-] + water (O) -> CCc1cc(C(C)(C)C)nc(NC(C)=O)n1 + nitric acid (O[N+](=O)[O-]) | reverse of the nitration of the aromatic ring with nitric acid | 88.7 |
| acetic acid (CC(=O)O) + CCc1cc(C(C)(C)C)nc(N)n1 -> CCc1cc(C(C)(C)C)nc(NC(C)=O)n1 + water (O) | reverse of the hydrolysis of the C(=O)-N bond | 7.7 |
| ethane (CC) + CC(=O)Nc1nc(C)cc(C(C)(C)C)n1 -> CCc1cc(C(C)(C)C)nc(NC(C)=O)n1 + methane (C) | reverse of the exchange of groups with methane | -11.1 |
| CC(=O)Nc1nc(C(C)Cl)cc(C(C)(C)C)n1 + hydrogen chloride (Cl) -> CCc1cc(C(C)(C)C)nc(NC(C)=O)n1 + chlorine (ClCl) | reverse of the chlorination of a saturated carbon | 122.3 |
| CCc1cc(C(C)(C)C)nc(NC(=O)CCl)n1 + hydrogen chloride (Cl) -> CCc1cc(C(C)(C)C)nc(NC(C)=O)n1 + chlorine (ClCl) | reverse of the chlorination of a saturated carbon | 101.5 |
| CCc1nc(NC(C)=O)nc(C(C)(C)C)c1Cl + hydrogen chloride (Cl) -> CCc1cc(C(C)(C)C)nc(NC(C)=O)n1 + chlorine (ClCl) | reverse of the chlorination of the aromatic ring | 98.6 |
| CCc1nc(S)nc(C(C)=O)c1[N+](=O)[O-] + water (O) -> CCc1cc(C(C)=O)nc(S)n1 + nitric acid (O[N+](=O)[O-]) | reverse of the nitration of the aromatic ring with nitric acid | 84.3 |
| CCc1cc(C(C)(O)OC)nc(S)n1 -> CCc1cc(C(C)=O)nc(S)n1 + methanol (CO) | reverse of the addition of methanol to the carbonyl group | 42.2 |
| CCc1cc(C(C)=NO)nc(S)n1 + water (O) -> CCc1cc(C(C)=O)nc(S)n1 + hydroxylamine (NO) | reverse of the oxime formation | 36.0 |
| CCc1nc(S)nc(C(C)=O)c1Cl + hydrogen chloride (Cl) -> CCc1cc(C(C)=O)nc(S)n1 + chlorine (ClCl) | reverse of the chlorination of the aromatic ring | 94.7 |
| CC(=O)c1cc(CCCl)nc(S)n1 + hydrogen chloride (Cl) -> CCc1cc(C(C)=O)nc(S)n1 + chlorine (ClCl) | reverse of the chlorination of a saturated carbon | 118.3 |
| CC(=O)c1cc(C(C)Cl)nc(S)n1 + hydrogen chloride (Cl) -> CCc1cc(C(C)=O)nc(S)n1 + chlorine (ClCl) | reverse of the chlorination of a saturated carbon | 119.0 |
| CCc1cc(C(C)=NC)nc(S)n1 + water (O) -> CCc1cc(C(C)=O)nc(S)n1 + methylamine (CN) | reverse of the imine formation with methylamine | 10.3 |
| ethane (CC) + CCc1cc(CC)nc(O)n1 -> CCc1cc(C(C)C)nc(O)n1 + methane (C) | reverse of the exchange of groups with methane | -18.3 |
| CC(C)c1cc(C(C)Cl)nc(O)n1 + hydrogen chloride (Cl) -> CCc1cc(C(C)C)nc(O)n1 + chlorine (ClCl) | reverse of the chlorination of a saturated carbon | 122.5 |
| CCc1nc(O)nc(C(C)C)c1[N+](=O)[O-] + water (O) -> CCc1cc(C(C)C)nc(O)n1 + nitric acid (O[N+](=O)[O-]) | reverse of the nitration of the aromatic ring with nitric acid | 100.3 |
| propane (CCC) + CCc1cc(C)nc(O)n1 -> CCc1cc(C(C)C)nc(O)n1 + methane (C) | reverse of the exchange of groups with methane | -17.9 |
| CCc1nc(O)nc(C(C)C)c1Cl + hydrogen chloride (Cl) -> CCc1cc(C(C)C)nc(O)n1 + chlorine (ClCl) | reverse of the chlorination of the aromatic ring | 112.6 |
| CCc1cc(C(C)(C)Cl)nc(O)n1 + hydrogen chloride (Cl) -> CCc1cc(C(C)C)nc(O)n1 + chlorine (ClCl) | reverse of the chlorination of a saturated carbon | 130.3 |
| CC(C)c1cc(CCCl)nc(S)n1 + hydrogen chloride (Cl) -> CCc1cc(C(C)C)nc(S)n1 + chlorine (ClCl) | reverse of the chlorination of a saturated carbon | 120.4 |
| CCc1cc(C(C)(C)Cl)nc(S)n1 + hydrogen chloride (Cl) -> CCc1cc(C(C)C)nc(S)n1 + chlorine (ClCl) | reverse of the chlorination of a saturated carbon | 130.2 |
| CCc1nc(S)nc(C(C)C)c1Cl + hydrogen chloride (Cl) -> CCc1cc(C(C)C)nc(S)n1 + chlorine (ClCl) | reverse of the chlorination of the aromatic ring | 114.6 |
| CCc1nc(S)nc(C(C)C)c1[N+](=O)[O-] + water (O) -> CCc1cc(C(C)C)nc(S)n1 + nitric acid (O[N+](=O)[O-]) | reverse of the nitration of the aromatic ring with nitric acid | 99.6 |
| CCc1nc(CN)nc(C)c1[N+](=O)[O-] + water (O) -> CCc1cc(C)nc(CN)n1 + nitric acid (O[N+](=O)[O-]) | reverse of the nitration of the aromatic ring with nitric acid | 104.4 |
| CCc1cc(CCl)nc(CN)n1 + hydrogen chloride (Cl) -> CCc1cc(C)nc(CN)n1 + chlorine (ClCl) | reverse of the chlorination of a saturated carbon | 109.0 |
| CCc1nc(CN)nc(C)c1Cl + hydrogen chloride (Cl) -> CCc1cc(C)nc(CN)n1 + chlorine (ClCl) | reverse of the chlorination of the aromatic ring | 118.9 |
| Cc1cc(C(C)Cl)nc(CN)n1 + hydrogen chloride (Cl) -> CCc1cc(C)nc(CN)n1 + chlorine (ClCl) | reverse of the chlorination of a saturated carbon | 122.5 |
| CCc1cc(C)nc(C)n1 + methylamine (CN) -> CCc1cc(C)nc(CN)n1 + methane (C) | reverse of the exchange of groups with methane | -18.1 |